**Enthalpies of isomers (calculated, isolated molecules, 298.15 K)**

C9H12BNO3 (±0.01 eV)

isomer: ΔH relative to the lowest isomer listed (eV)
- Nc1ccc([C@@H](O)/C=C\B(O)O)cc1: 0.000
- Nc1ccc([C@@H](O)/C=C/B(O)O)cc1: 0.051

C11H17N3O3S (±0.03 eV)

- COC(=O)[C@@H](CC[C@@H]1CNCOC1)c1cnsn1: 0.000
- CSc1cccc(C(=O)O[C@@H](NN)N(C)C)c1O: 0.316